# Calculated conformers of C(=N/c1cncnn1)/[C@@H]1SCC[C@@]23CNCN[C@H]2CCC[C@@H]13 (isolated molecules, atoms numbered as in the SMILES, hydrogens last, machine-learned potential, ±0.1 kcal/mol)

| conformer | shape | energy above the lowest (kcal/mol) |
| --- | --- | --- |
| 1 | C1-N2-C3-C4 134°; N2-C1-C9-S10 -132°; C1 on C9 axial; C14 on C13 axial; C18 on C13 equatorial; C21 on C22 axial; C12 on C13 axial; C22 on C13 equatorial; C19 on C18 equatorial; C12 on C13 axial; C14 on C13 equatorial; N17 on C18 equatorial; C9 on C22 equatorial | 0.00 |
| 2 | C1-N2-C3-C4 -130°; N2-C1-C9-S10 -168°; C1 on C9 axial; C14 on C13 axial; C18 on C13 equatorial; C21 on C22 axial; C12 on C13 axial; C22 on C13 equatorial; C19 on C18 equatorial; C12 on C13 axial; C14 on C13 equatorial; N17 on C18 equatorial; C9 on C22 equatorial | 0.37 |
| 3 | C1-N2-C3-C4 129°; N2-C1-C9-S10 -49°; C1 on C9 axial; C14 on C13 axial; C18 on C13 equatorial; C21 on C22 axial; C12 on C13 axial; C22 on C13 equatorial; C19 on C18 equatorial; C12 on C13 axial; C14 on C13 equatorial; N17 on C18 equatorial; C9 on C22 equatorial | 1.57 |